## Geometry (calculated, gas phase, Å, at the energy minimum)

### O=C(O)CC(=O)OS, C3H4O4S

Rotational constants (GHz): 4.191, 0.873, 0.824

12
C3H4O4S
H 0.38 -1.15 -1.37
C 0.98 0.28 0.08
C -0.05 -0.30 -0.85
O -1.41 -0.67 1.12
C -1.26 -0.76 -0.07
O 0.70 1.58 0.33
O -2.18 -1.29 -0.90
S 1.71 2.40 1.41
H -2.92 -1.57 -0.34
O 1.91 -0.32 0.53
H 2.53 1.36 1.65
H -0.37 0.43 -1.59

### C#CCC(C(=O)O)C(=O)O, C6H6O4

Rotational constants (GHz): 1.847, 1.072, 0.796

16
C6H6O4
O -0.70 -1.94 0.96
C -0.94 -0.68 0.58
H -0.14 1.86 0.18
C -0.58 -0.03 -1.78
C 1.43 1.00 1.27
H -1.64 -0.97 -2.99
H 2.59 0.72 3.19
H -1.40 -2.18 1.59
O -1.25 -1.14 -2.12
H 0.87 -0.93 -0.53
H 1.31 1.55 -0.76
O -0.50 0.94 -2.48
C 0.67 1.15 0.03
C 0.09 -0.18 -0.42
O -1.85 -0.02 0.99
C 2.05 0.84 2.29